Computed bonds broken and formed (gas phase, 298.15 K, bond dissociation enthalpies in kcal/mol, ±0.5 kcal/mol)

C=CCOC(=O)c1cccc(Cl)c1 + O → Oc1cccc(Cl)c1 + C=CCOC=O; broken C-C in C=CCOC(=O)c1cccc(Cl)c1 107.2, O-H in O 118.6; formed C-O in Oc1cccc(Cl)c1 111.4, C-H in C=CCOC=O 99.0; ΔH 225.8 - 210.4 = 15.4 kcal/mol

O=C1CCC(CO)O1 + OO → O=C1CCC(O)O1 + OCO; broken C-C in O=C1CCC(CO)O1 87.4, O-O in OO 50.1; formed C-O in O=C1CCC(O)O1 101.0, C-O in OCO 98.7; ΔH 137.5 - 199.7 = -62.2 kcal/mol